**Calculated heats of reaction (gas phase, 298.15 K, ±3 kJ/mol)**

reaction: reaction enthalpy (kJ/mol)
- CP(C)C(N)C(=O)NCC=O + C (methane) = CC(N)P(C)C + O=CCNC=O: 50
- CP(C)C(N)C(=O)NCC=O + OO (hydrogen peroxide) = CP(C)C(N)C(=O)NCC(=O)O + O (water): -358